Calculated conformers (gas phase, atoms numbered as in the SMILES, hydrogens last, ±0.1 kcal/mol):

N[C@@H]1OCO[C@@]2(S(N)(=O)=O)C[C@@]3(Cl)CC[C@@H]3C[C@@H]12:

{"conformer": "1", "shape": "H19-N1-C2-O3 66°; O5-C6-S7-N8 64°; C6-S7-N8-H24 -117°; hydrogen bond N1-H···O10 1.94 Å", "delta_e_kcal_per_mol": 0.00}
{"conformer": "2", "shape": "H19-N1-C2-O3 -59°; O5-C6-S7-N8 59°; C6-S7-N8-H24 68°; hydrogen bond N1-H···O9 1.92 Å", "delta_e_kcal_per_mol": 0.06}
{"conformer": "3", "shape": "H19-N1-C2-O3 -57°; O5-C6-S7-N8 -159°; C6-S7-N8-H24 136°", "delta_e_kcal_per_mol": 1.47}
{"conformer": "4", "shape": "H19-N1-C2-O3 -58°; O5-C6-S7-N8 87°; C6-S7-N8-H24 -131°", "delta_e_kcal_per_mol": 2.07}
{"conformer": "5", "shape": "H19-N1-C2-O3 54°; O5-C6-S7-N8 54°; C6-S7-N8-H24 68°; hydrogen bond N1-H···O9 2.07 Å", "delta_e_kcal_per_mol": 2.93}

N[C@@H]1OCO[C@@]2(S(N)(=O)=O)C[C@@]3(Cl)CC[C@H]3C[C@@H]12:

{"conformer": "1", "shape": "H19-N1-C2-O3 62°; O5-C6-S7-N8 68°; C6-S7-N8-H24 -62°", "delta_e_kcal_per_mol": 0.00}
{"conformer": "2", "shape": "H19-N1-C2-O3 -58°; O5-C6-S7-N8 65°; C6-S7-N8-H24 -118°; N1 on C2 axial; S7 on C6 axial; C11 on C6 equatorial; C17 on C18 axial; O5 on C6 axial; S7 on C6 equatorial; Cl13 on C12 equatorial; C14 on C12 axial; C15 on C16 axial; C2 on C18 equatorial; hydrogen bond N1-H···O9 1.98 Å", "delta_e_kcal_per_mol": 0.16}
{"conformer": "3", "shape": "H19-N1-C2-O3 162°; O5-C6-S7-N8 -34°; C6-S7-N8-H24 76°; N1 on C2 axial; S7 on C6 axial; C11 on C6 equatorial; C17 on C18 axial; O5 on C6 axial; S7 on C6 equatorial; Cl13 on C12 equatorial; C14 on C12 axial; C15 on C16 axial; C2 on C18 equatorial; hydrogen bond N8-H···N1 2.07 Å", "delta_e_kcal_per_mol": 1.16}
{"conformer": "4", "shape": "H19-N1-C2-O3 64°; O5-C6-S7-N8 -11°; C6-S7-N8-H24 136°", "delta_e_kcal_per_mol": 1.16}
{"conformer": "5", "shape": "H19-N1-C2-O3 -62°; O5-C6-S7-N8 65°; C6-S7-N8-H24 119°", "delta_e_kcal_per_mol": 1.41}

N[C@@H]1ONC[C@@H]1S:

{"conformer": "1", "shape": "H8-N1-C2-O3 -62°; C5-C6-S7-H15 -166°", "delta_e_kcal_per_mol": 0.00}
{"conformer": "2", "shape": "H8-N1-C2-O3 -82°; C5-C6-S7-H15 166°", "delta_e_kcal_per_mol": 0.28}
{"conformer": "3", "shape": "H8-N1-C2-O3 -71°; C5-C6-S7-H15 -96°", "delta_e_kcal_per_mol": 1.58}
{"conformer": "4", "shape": "H8-N1-C2-O3 -60°; C5-C6-S7-H15 -59°", "delta_e_kcal_per_mol": 1.62}
{"conformer": "5", "shape": "H8-N1-C2-O3 58°; C5-C6-S7-H15 -87°", "delta_e_kcal_per_mol": 2.59}

N[C@@H]1S[C@@]1(NC(=O)c1cnno1)C(F)F:

{"conformer": "1", "shape": "H16-N1-C2-S3 -105°; S3-C4-N5-C6 75°; C4-N5-C6-O7 1°; N5-C6-C8-C9 -178°; S3-C4-C13-F14 51°", "delta_e_kcal_per_mol": 0.00}
{"conformer": "2", "shape": "H16-N1-C2-S3 161°; S3-C4-N5-C6 -145°; C4-N5-C6-O7 2°; N5-C6-C8-C9 -179°; S3-C4-C13-F14 -70°", "delta_e_kcal_per_mol": 1.96}
{"conformer": "3", "shape": "H16-N1-C2-S3 34°; S3-C4-N5-C6 -37°; C4-N5-C6-O7 -12°; N5-C6-C8-C9 178°; S3-C4-C13-F14 -82°; hydrogen bond N1-H···O7 1.93 Å", "delta_e_kcal_per_mol": 2.56}

N[C@@H]1S[C@]1(NC(=O)c1cnno1)C(F)F:

{"conformer": "1", "shape": "H16-N1-C2-S3 36°; S3-C4-N5-C6 148°; C4-N5-C6-O7 0°; N5-C6-C8-C9 179°; S3-C4-C13-F14 -43°", "delta_e_kcal_per_mol": 0.00}
{"conformer": "2", "shape": "H16-N1-C2-S3 -82°; S3-C4-N5-C6 128°; C4-N5-C6-O7 -6°; N5-C6-C8-C9 -179°; S3-C4-C13-F14 -162°", "delta_e_kcal_per_mol": 0.19}
{"conformer": "3", "shape": "H16-N1-C2-S3 25°; S3-C4-N5-C6 127°; C4-N5-C6-O7 -6°; N5-C6-C8-C9 -179°; S3-C4-C13-F14 -166°", "delta_e_kcal_per_mol": 1.32}
{"conformer": "4", "shape": "H16-N1-C2-S3 162°; S3-C4-N5-C6 128°; C4-N5-C6-O7 -5°; N5-C6-C8-C9 -179°; S3-C4-C13-F14 81°", "delta_e_kcal_per_mol": 2.02}
{"conformer": "5", "shape": "H16-N1-C2-S3 -77°; S3-C4-N5-C6 -54°; C4-N5-C6-O7 3°; N5-C6-C8-C9 179°; S3-C4-C13-F14 -154°", "delta_e_kcal_per_mol": 3.29}

N[C@@H]1S[C@@]2(C[C@@H]3CC[C@@H](O)CS3)CN[C@@H]2C[C@@H]1C(F)(F)F:

{"conformer": "1", "shape": "H22-N1-C2-S3 -169°; S3-C4-C5-C6 51°; C4-C5-C6-C7 -180°; C8-C9-O10-H33 55°; C16-C17-C18-F19 64°; N1 on C2 axial; C5 on C4 axial; C13 on C4 equatorial; N14 on C15 equatorial; C18 on C17 equatorial; C5 on C6 equatorial; O10 on C9 equatorial", "delta_e_kcal_per_mol": 0.00}
{"conformer": "2", "shape": "H22-N1-C2-S3 -39°; S3-C4-C5-C6 -178°; C4-C5-C6-C7 -144°; C8-C9-O10-H33 -54°; C16-C17-C18-F19 -175°; N1 on C2 axial; C5 on C4 axial; C13 on C4 equatorial; N14 on C15 equatorial; C18 on C17 equatorial; C5 on C6 equatorial; O10 on C9 equatorial", "delta_e_kcal_per_mol": 6.02}
{"conformer": "3", "shape": "H22-N1-C2-S3 -51°; S3-C4-C5-C6 50°; C4-C5-C6-C7 -176°; C8-C9-O10-H33 -173°; C16-C17-C18-F19 -177°", "delta_e_kcal_per_mol": 6.04}
{"conformer": "4", "shape": "H22-N1-C2-S3 100°; S3-C4-C5-C6 -157°; C4-C5-C6-C7 -101°; C8-C9-O10-H33 -175°; C16-C17-C18-F19 -53°; N1 on C2 axial; C5 on C4 axial; C13 on C4 equatorial; N14 on C15 equatorial; C18 on C17 equatorial; C5 on C6 equatorial; O10 on C9 equatorial", "delta_e_kcal_per_mol": 6.41}
{"conformer": "5", "shape": "H22-N1-C2-S3 -50°; S3-C4-C5-C6 175°; C4-C5-C6-C7 -157°; C8-C9-O10-H33 65°; C16-C17-C18-F19 65°", "delta_e_kcal_per_mol": 6.88}